## Electron affinities of radicals (computed, gas phase, 298.15 K, machine-learned potential, ±0.5 kcal/mol)

| radical | anion | electron affinity (kcal/mol) |
| --- | --- | --- |
| CC(C)(C)CO[SiH2]C([O])=O | CC(C)(C)CO[SiH2]C(=O)[O-] | 69.5 |